Calculated positions (Å), relaxed positions (Å), forces (eV/Å, ±0.009) and work on the way back, half of force times distance (eV), a distorted molecule. Atoms in the order of the SMILES, hydrogens last

CS(=O)(=O)[SiH2]CCC(=O)O:

atom x y z x0 y0 z0 Fx Fy Fz work
C1 0.91 1.83 1.47 0.90 1.80 1.49 -1.10 -2.11 4.82 0.09
S2 0.91 0.08 1.62 0.94 0.03 1.63 0.33 -0.31 -0.31 0.01
O3 1.22 -0.28 2.97 1.26 -0.28 3.00 0.24 0.07 0.87 0.02
O4 1.76 -0.43 0.57 1.78 -0.48 0.57 0.06 -0.17 -0.36 0.00
Si5 -1.10 -0.72 1.33 -1.09 -0.76 1.26 0.61 -2.00 -2.01 0.11
C6 -1.59 -0.58 -0.53 -1.61 -0.65 -0.53 0.07 -4.72 1.51 0.16
C7 -0.48 -1.03 -1.52 -0.55 -1.06 -1.56 -3.78 -0.20 -1.63 0.17
C8 0.39 0.07 -1.87 0.37 0.08 -1.91 0.22 -0.82 -1.85 0.03
O9 0.18 1.21 -1.63 0.20 1.23 -1.59 -0.44 2.87 1.30 0.05
O10 1.35 -0.27 -2.71 1.39 -0.33 -2.68 -1.77 -4.90 0.72 0.12
H11 0.62 2.04 0.56 0.59 2.07 0.48 -1.30 1.44 -4.95 0.24
H12 1.86 2.12 1.75 1.92 2.12 1.69 1.95 0.79 0.40 0.05
H13 0.17 2.13 2.22 0.23 2.19 2.25 0.18 0.39 -0.11 0.02
H14 -2.05 -0.09 2.15 -2.01 -0.05 2.15 -0.87 0.69 0.98 0.00
H15 -0.84 -2.21 1.69 -0.88 -2.16 1.68 -0.19 1.25 -0.20 0.04
H16 -2.51 -1.30 -0.60 -2.47 -1.31 -0.62 1.57 1.07 0.05 0.03
H17 -1.96 0.34 -0.70 -1.95 0.36 -0.75 -0.90 3.00 -0.89 0.05
H18 0.08 -1.85 -1.25 0.07 -1.89 -1.22 1.09 -1.67 0.99 0.04
H19 -1.02 -1.42 -2.51 -1.02 -1.37 -2.49 1.21 1.09 1.74 0.04
H20 1.83 0.46 -2.88 1.94 0.45 -2.85 2.82 4.25 -1.07 0.12

Sum of the work: 1.38 eV. Energy above the relaxed shape: 1.33 eV